## Geometry (calculated, isolated molecules, Å, at the energy minimum)

27
C9H16N2
C -1.235 0.719 -0.679
C 0.628 0.110 3.209
C 0.411 -0.942 -1.505
H -1.348 1.382 -3.317
H -0.479 -2.279 1.163
H -1.455 -1.175 2.147
C 1.071 -0.869 -0.349
H -0.197 0.197 -3.907
C -0.576 0.805 0.478
H 1.501 0.758 0.932
C -0.449 0.825 -3.050
C -0.772 -0.092 -1.847
C 0.687 0.041 0.780
H 0.742 -0.513 4.095
H 1.927 -1.506 -0.161
H -1.593 -0.743 -2.173
H 1.466 0.804 3.168
H 1.480 1.279 -2.599
H -2.147 1.291 -0.817
H 0.753 -1.633 -2.269
N 0.633 1.774 -2.849
H -0.968 1.437 1.265
H -0.299 0.690 3.327
C -0.478 -1.671 2.066
H 0.419 2.377 -2.064
N 0.633 -0.735 2.030
H -0.357 -2.329 2.926
SMILES: CN(C)[C@H]1C=C[C@H](CN)C=C1

35
C15H19N
H 1.847 2.120 1.923
C 0.470 -2.162 2.367
H 1.588 2.434 -0.621
C 1.493 -2.649 1.562
C -0.630 -1.374 -1.250
H -0.302 -0.371 -3.717
C -0.035 1.492 -1.546
H -0.184 -2.848 2.887
C -1.330 -0.592 -3.394
H -0.108 3.250 1.088
C -2.018 1.025 -0.121
H 0.441 1.823 2.933
H 0.428 -1.206 -1.492
H -1.559 -1.612 -3.701
H -1.908 1.628 1.877
C 1.116 0.116 1.845
H 1.639 -3.714 1.452
H -3.009 0.603 -0.007
C 0.889 1.597 1.963
C 2.144 -0.387 1.047
C -0.028 2.179 0.860
H -2.060 1.489 -2.179
N -1.524 -0.475 -1.962
C 0.286 -0.790 2.506
C 0.582 2.044 -0.500
H -0.751 -1.249 -0.176
C 2.333 -1.757 0.904
H -0.512 -0.417 3.136
C -1.425 0.916 -1.493
H -0.882 -2.402 -1.511
H 3.136 -2.127 0.281
H -2.009 0.083 -3.916
C -1.402 1.587 0.918
H 0.482 1.445 -2.497
H 2.801 0.302 0.532
SMILES: CN(C)[C@H]1C=C[C@@H](Cc2ccccc2)C=C1

34
C11H21NSi
H 3.624 1.616 -1.914
C 0.158 -0.363 -1.490
C 2.207 0.266 0.744
H 4.044 -1.357 -1.460
C -3.441 0.670 2.158
C 2.554 1.453 -2.055
H -0.424 1.758 -1.709
H -2.303 1.744 -0.243
C 2.977 -1.535 -1.603
C -1.746 0.825 -0.388
C -0.347 -1.587 -0.798
H -1.688 -2.518 0.521
H 1.598 1.105 1.081
H 0.175 -0.541 -2.576
H 2.376 1.322 -3.123
H -3.586 0.641 3.237
H 2.709 -2.416 -1.017
Si 1.986 -0.039 -1.082
H -3.246 1.716 1.876
H 1.920 -0.611 1.325
C -0.692 0.833 -1.209
H 0.186 -2.514 -0.980
H 3.251 0.492 0.970
C -2.239 -0.398 0.340
H -3.260 -0.611 0.002
H -1.258 0.131 3.517
C -1.126 0.163 2.436
H 2.819 -1.771 -2.656
C -1.393 -1.598 0.032
H -0.332 -0.529 2.164
H 2.039 2.361 -1.737
N -2.367 -0.236 1.799
H -4.366 0.350 1.680
H -0.807 1.178 2.158
SMILES: CN(C)[C@H]1C=C[C@@H]([Si](C)(C)C)C=C1